Electron affinities of radicals, calculated (isolated molecules, 298.15 K, machine-learned potential, ±0.6 kcal/mol):

| radical | anion | electron affinity (kcal/mol) |
| --- | --- | --- |
| [CH2]S(=O)(=O)C1CCC(=O)C([N+](=O)[O-])C1 | [CH2-]S(=O)(=O)C1CCC(=O)C([N+](=O)[O-])C1 | 68.6 |
| CS(=O)(=O)[C]1CCC(=O)C([N+](=O)[O-])C1 | CS(=O)(=O)[C-]1CCC(=O)C([N+](=O)[O-])C1 | 62.4 |
| CS(=O)(=O)C1C[CH]C(=O)C([N+](=O)[O-])C1 | CS(=O)(=O)C1C[CH-]C(=O)C([N+](=O)[O-])C1 | 62.5 |